Heats of reaction (computed, gas phase, 298.15 K, machine-learned potential, ±3 kJ/mol)

reaction: type | heat of reaction (kJ/mol)
CS(=O)COC(=O)OC[Si](C)(C)C + water, O → CS(=O)CO + C[Si](C)(C)COC(=O)O: hydrolysis of the C(=O)-O bond | -3.1
CSCOC(=O)OCC(F)F + chlorine, ClCl → CSC(Cl)OC(=O)OCC(F)F + hydrogen chloride, Cl: chlorination of a saturated carbon | -111.3
CSCOC(=O)OCCCl + hydrogen peroxide, OO → CS(=O)COC(=O)OCCCl + water, O: oxidation of the sulfur atom with hydrogen peroxide | -202.0
CSCOC(=O)OCOc1ccccc1 + chlorine, ClCl → CSCOC(=O)OCOc1ccc(Cl)cc1 + hydrogen chloride, Cl: chlorination of the aromatic ring | -123.1
CSCOC(=O)OCc1ccco1 + water, O → CSCOC(=O)O + furfuryl alcohol, OCc1ccco1: hydrolysis of the C(=O)-O bond | 16.7
CSCOC(=O)OCc1cccs1 + methane, C → COC(=O)OCSC + 2-methylthiophene, Cc1cccs1: exchange of groups with methane | 20.8